**Proton affinities (computed, isolated molecules, 298.15 K, ±2 kJ/mol)**

**COc1ccc(C2=CC(=O)OC2=O)cc1**

| ion formed | atom | proton affinity (kJ/mol) |
| --- | --- | --- |
| COc1ccc(C2=CC(=[OH+])OC2=O)cc1 | O | 840.7 |
| C[OH+]c1ccc(C2=CC(=O)OC2=O)cc1 | O | 747.4 |

**CC(=O)N=C[N+](=O)[O-]**

| ion formed | atom | proton affinity (kJ/mol) |
| --- | --- | --- |
| CC(=[OH+])N=C[N+](=O)[O-] | O | 796.7 |
| CC(=O)[NH+]=C[N+](=O)[O-] | N | 784.9 |